**Computed enthalpies of homolysis (isolated molecules, 298.15 K, some bonds left out, ±2 kJ/mol)**

CC(=O)N1CCN(c2ccccc2)CC1:

| bond | radicals formed | enthalpy of homolysis (kJ/mol) |
| --- | --- | --- |
| C-C | [CH3] (methyl radical) + O=[C]N1CCN(c2ccccc2)CC1 | 360.7 |
| C-N | C[C]=O (acetyl radical) + c1ccc(N2CC[N]CC2)cc1 | 382.3 |
| C-N | CC(=O)N1CC[N]CC1 + [c]1ccccc1 (phenyl radical) | 400.0 |
| C-H | [CH2]C(=O)N1CCN(c2ccccc2)CC1 + [H] (hydrogen atom) | 414.9 |
| C-H | CC(=O)N1[CH]CN(c2ccccc2)CC1 + [H] (hydrogen atom) | 394.6 |
| C-H | CC(=O)N1C[CH]N(c2ccccc2)CC1 + [H] (hydrogen atom) | 382.1 |
| C-H | CC(=O)N1CCN(c2[c]cccc2)CC1 + [H] (hydrogen atom) | 466.1 |
| C-H | CC(=O)N1CCN(c2c[c]ccc2)CC1 + [H] (hydrogen atom) | 470.2 |
| C-H | CC(=O)N1CCN(c2cc[c]cc2)CC1 + [H] (hydrogen atom) | 474.8 |

CC(=O)NN1CCN(Br)CC1:

| bond | radicals formed | enthalpy of homolysis (kJ/mol) |
| --- | --- | --- |
| C-C | [CH3] (methyl radical) + O=[C]NN1CCN(Br)CC1 | 367.1 |
| C-N | C[C]=O (acetyl radical) + [NH]N1CCN(Br)CC1 | 319.2 |
| N-N | CC([NH])=O + BrN1CC[N]CC1 | 301.4 |
| Br-N | CC(=O)NN1CC[N]CC1 + [Br] (bromine atom) | 204.2 |
| C-H | [CH2]C(=O)NN1CCN(Br)CC1 + [H] (hydrogen atom) | 415.8 |
| N-H | CC(=O)[N]N1CCN(Br)CC1 + [H] (hydrogen atom) | 354.4 |
| C-H | CC(=O)NN1[CH]CN(Br)CC1 + [H] (hydrogen atom) | 396.9 |